**Calculated bonds broken and formed (isolated molecules, 298.15 K, bond dissociation enthalpies in kJ/mol, machine-learned potential, ±2 kJ/mol)**

CC(=O)N(C)CC(=O)O + hydrogen fluoride, F -> CC(=O)F + CNCC(=O)O; broken C-N in CC(=O)N(C)CC(=O)O 378.9, F-H in hydrogen fluoride, F 570.3; formed C-F in CC(=O)F 509.2, N-H in CNCC(=O)O 396.0; ΔH 949.2 - 905.2 = 44.0 kJ/mol

NCCC=CO + hydrogen, [H][H] -> CCC=CO + ammonia, N; broken C-N in NCCC=CO 376.1, H-H in hydrogen, [H][H] 435.4; formed C-H in CCC=CO 421.4, N-H in ammonia, N 448.6; ΔH 811.5 - 870.0 = -58.5 kJ/mol

CC(=O)CC(=N)C(=O)O + methane, C -> CN=C(CC(C)=O)C(=O)O + hydrogen, [H][H]; broken N-H in CC(=O)CC(=N)C(=O)O 394.8, C-H in methane, C 438.0; formed N-C in CN=C(CC(C)=O)C(=O)O 311.7, H-H in hydrogen, [H][H] 435.4; ΔH 832.8 - 747.1 = 85.7 kJ/mol